Bond dissociation enthalpies (calculated, isolated molecules, 298.15 K, from a machine-learned potential, ±0.5 kcal/mol)

COC(CS)OC

bond	radicals formed	bond dissociation enthalpy (kcal/mol)
C-O	methyl radical, [CH3] + COC([O])CS	83.2
C-O	methoxy radical, C[O] + CO[CH]CS	87.1
C-C	CO[CH]OC + [CH2]S	82.8
C-S	[CH2]C(OC)OC + sulfanyl radical, [SH]	75.9
C-H	[CH2]OC(CS)OC + hydrogen atom, [H]	96.4
C-H	CO[C](CS)OC + hydrogen atom, [H]	94.6
C-H	COC([CH]S)OC + hydrogen atom, [H]	94.9
S-H	COC(C[S])OC + hydrogen atom, [H]	88.0

N#CCC(=O)C=CCC=O

bond	radicals formed	bond dissociation enthalpy (kcal/mol)
C-C	[C]#N + [CH2]C(=O)C=CCC=O	112.8
C-C	[CH2]C#N + O=[C]C=CCC=O	74.8
C-C	N#CC[C]=O + [CH]=CCC=O	99.0
C-C	[CH]=CC(=O)CC#N + [CH2]C=O	94.3
C-C	[CH2]C=CC(=O)CC#N + formyl radical, [CH]=O	64.7
C-H	N#C[CH]C(=O)C=CCC=O + hydrogen atom, [H]	89.5
C-H	N#CCC(=O)[C]=CCC=O + hydrogen atom, [H]	107.8
C-H	N#CCC(=O)C=[C]CC=O + hydrogen atom, [H]	109.0
C-H	N#CCC(=O)C=C[CH]C=O + hydrogen atom, [H]	81.1
C-H	N#CCC(=O)C=CC[C]=O + hydrogen atom, [H]	89.8

COC(CC(F)(F)F)(OC)c1ccc(C#N)cc1

bond	radicals formed	bond dissociation enthalpy (kcal/mol)
C-O	methyl radical, [CH3] + COC([O])(CC(F)(F)F)c1ccc(C#N)cc1	86.2
C-O	methoxy radical, C[O] + CO[C](CC(F)(F)F)c1ccc(C#N)cc1	77.2
C-C	CO[C](OC)c1ccc(C#N)cc1 + [CH2]C(F)(F)F	77.1
C-C	[CH2]C(OC)(OC)c1ccc(C#N)cc1 + F[C](F)F	98.8
C-F	COC(C[C](F)F)(OC)c1ccc(C#N)cc1 + fluorine atom, [F]	126.3
C-C	CO[C](CC(F)(F)F)OC + N#Cc1cc[c]cc1	99.5
C-C	COC(CC(F)(F)F)(OC)c1cc[c]cc1 + [C]#N	133.9
C-H	[CH2]OC(CC(F)(F)F)(OC)c1ccc(C#N)cc1 + hydrogen atom, [H]	97.4
C-H	COC([CH]C(F)(F)F)(OC)c1ccc(C#N)cc1 + hydrogen atom, [H]	102.6
C-H	COC(CC(F)(F)F)(OC)c1[c]cc(C#N)cc1 + hydrogen atom, [H]	114.6
C-H	COC(CC(F)(F)F)(OC)c1c[c]c(C#N)cc1 + hydrogen atom, [H]	114.5

O=CCNC(=O)OCC(F)(F)F

bond	radicals formed	bond dissociation enthalpy (kcal/mol)
C-C	formyl radical, [CH]=O + [CH2]NC(=O)OCC(F)(F)F	78.0
C-N	[CH2]C=O + [NH]C(=O)OCC(F)(F)F	90.8
C-N	[NH]CC=O + O=[C]OCC(F)(F)F	104.1
C-O	O=[C]NCC=O + [O]CC(F)(F)F	99.8
C-O	[O]C(=O)NCC=O + [CH2]C(F)(F)F	88.6
C-C	[CH2]OC(=O)NCC=O + F[C](F)F	96.5
C-F	O=CCNC(=O)OC[C](F)F + fluorine atom, [F]	127.0
C-H	O=[C]CNC(=O)OCC(F)(F)F + hydrogen atom, [H]	91.3
C-H	O=C[CH]NC(=O)OCC(F)(F)F + hydrogen atom, [H]	80.7
N-H	O=CC[N]C(=O)OCC(F)(F)F + hydrogen atom, [H]	112.0
C-H	O=CCNC(=O)O[CH]C(F)(F)F + hydrogen atom, [H]	99.5